## Conformers (calculated, gas phase, atoms numbered as in the SMILES, hydrogens last, ±0.4 kJ/mol)

### N[C@@]12CCC[C@H]1OCC2

conformer: shape | ΔE (kJ/mol)
1: H10-N1-C2-C3 80° | 0.00
2: H10-N1-C2-C3 -46° | 9.36

### N[C@@]12CCCC[C@@H](C(F)(F)F)[C@@H]1CCO[C@H]2OC(=O)n1cccn1

1: H25-N1-C2-C3 61°; C6-C7-C8-F9 60°; O15-C16-O17-C18 -106°; C16-O17-C18-O19 -8°; O17-C18-N20-C21 178°; N1 on C2 equatorial; C3 on C2 axial; C7 on C12 equatorial; O17 on C16 axial | 0.00
2: H25-N1-C2-C3 -61°; C6-C7-C8-F9 -167°; O15-C16-O17-C18 -86°; C16-O17-C18-O19 -4°; O17-C18-N20-C21 179°; N1 on C2 equatorial; C3 on C2 axial; C7 on C12 equatorial; O17 on C16 axial | 3.93
3: H25-N1-C2-C3 -178°; C6-C7-C8-F9 60°; O15-C16-O17-C18 -88°; C16-O17-C18-O19 -2°; O17-C18-N20-C21 179°; N1 on C2 equatorial; C3 on C2 axial; C7 on C12 equatorial; O17 on C16 axial | 14.27
4: H25-N1-C2-C3 70°; C6-C7-C8-F9 -167°; O15-C16-O17-C18 -82°; C16-O17-C18-O19 -5°; O17-C18-N20-C21 -178°; N1 on C2 axial; C3 on C2 equatorial; C7 on C12 axial; O17 on C16 equatorial | 16.13
5: H25-N1-C2-C3 59°; C6-C7-C8-F9 61°; O15-C16-O17-C18 -138°; C16-O17-C18-O19 7°; O17-C18-N20-C21 5°; N1 on C2 equatorial; C3 on C2 axial; C7 on C12 equatorial; O17 on C16 axial | 21.33